Computed positions (Å) and forces (eV/Å, ±0.009), one bond to hydrogen stretched or pressed. Atoms in the order of the SMILES, hydrogens last

molecule,bond,relaxed length (Å),length (Å),"force on H, away from its neighbour (eV/Å)",energy above the relaxed shape (eV)
CC(=O)c1ccc(CC(=O)O)s1,C5–H16,1.080,0.951,6.755,0.385
CC(C)/C=C\C=C\CC#N,C8–H23,1.092,1.005,3.627,0.144

CC(=O)c1ccc(CC(=O)O)s1:

atom,x (Å),y (Å),z (Å),Fx (eV/Å),Fy (eV/Å),Fz (eV/Å)
C1,0.034,3.751,0.990,-0.014,0.026,0.004
C2,0.951,2.576,0.775,0.012,-0.039,-0.004
O3,2.162,2.691,0.790,0.020,0.011,0.006
C4,0.325,1.265,0.545,0.058,-0.107,-0.027
C5,-1.007,0.935,0.495,4.791,-4.365,-0.783
C6,-1.217,-0.443,0.260,0.130,0.002,-0.004
C7,-0.042,-1.137,0.133,-0.038,-0.045,-0.012
C8,0.115,-2.594,-0.148,-0.002,0.008,0.028
C9,0.316,-2.907,-1.613,0.009,-0.007,0.004
O10,0.306,-2.121,-2.518,-0.002,0.019,-0.018
O11,0.507,-4.231,-1.787,0.003,-0.007,-0.019
S12,1.321,-0.114,0.299,0.012,0.020,-0.001
H13,-0.618,3.884,0.126,-0.002,0.002,-0.003
H14,0.634,4.643,1.140,-0.014,-0.016,-0.003
H15,-0.599,3.581,1.860,0.001,0.001,-0.001
H16,-1.706,1.569,0.610,-4.963,4.508,0.820
H17,-2.189,-0.908,0.184,-0.007,-0.005,-0.001
H18,0.953,-3.025,0.400,0.001,-0.006,-0.001
H19,-0.774,-3.135,0.180,0.008,0.002,-0.002
H20,0.624,-4.366,-2.736,-0.004,-0.001,0.016

CC(C)/C=C\C=C\CC#N:

atom,x (Å),y (Å),z (Å),Fx (eV/Å),Fy (eV/Å),Fz (eV/Å)
C1,0.071,2.476,-1.503,0.031,-0.016,0.022
C2,-0.547,1.104,-1.237,0.018,-0.006,-0.007
C3,-1.643,0.804,-2.259,0.010,-0.013,0.007
C4,-1.116,1.061,0.149,-0.005,0.010,-0.044
C5,-0.762,0.250,1.158,0.008,-0.021,0.025
C6,0.270,-0.772,1.109,-0.010,-0.021,0.061
C7,0.569,-1.546,2.159,-0.006,0.104,-0.081
C8,1.623,-2.618,2.173,1.427,2.993,-0.762
C9,2.324,-2.752,0.897,0.042,0.065,-0.016
N10,2.866,-2.840,-0.120,0.004,-0.009,-0.020
H11,0.463,2.531,-2.518,0.002,-0.002,-0.011
H12,-0.679,3.260,-1.389,-0.021,0.017,-0.002
H13,0.884,2.684,-0.808,-0.012,-0.002,-0.004
H14,0.234,0.349,-1.339,-0.011,0.013,0.002
H15,-2.453,1.530,-2.172,-0.013,0.016,-0.001
H16,-2.061,-0.189,-2.109,-0.005,-0.005,0.006
H17,-1.248,0.862,-3.273,0.005,0.001,-0.007
H18,-1.908,1.779,0.337,-0.007,0.007,0.007
H19,-1.282,0.354,2.104,0.000,-0.002,0.005
H20,0.817,-0.911,0.185,0.011,0.004,-0.013
H21,0.032,-1.421,3.091,-0.011,-0.002,0.020
H22,2.364,-2.412,2.947,0.040,0.068,-0.016
H23,1.215,-3.508,2.400,-1.497,-3.198,0.829